A distorted molecule: computed positions (Å) and forces (eV/Å, ±0.009); atoms in the order of the SMILES, hydrogens last

CC(=O)O[C@@H]1O[C@@H]1Br:

Energy above the relaxed shape: 0.63 eV

C1: at (0.62, 2.11, -0.99); force (-2.69, -2.20, -0.99)
C2: at (0.58, 0.55, -0.93); force (-0.45, -0.12, -1.09)
O3: at (0.80, -0.27, -1.81); force (0.02, 1.76, 1.05)
O4: at (0.12, 0.17, 0.27); force (-0.71, -1.25, 1.07)
C5: at (-0.03, -1.25, 0.44); force (-2.13, 1.27, 0.69)
O6: at (-1.26, -1.86, 0.06); force (0.22, 0.97, 1.85)
C7: at (-0.95, -1.71, 1.53); force (1.86, -0.23, -2.97)
Br8: at (-1.82, -0.52, 2.65); force (-0.60, 0.53, 0.20)
H9: at (-0.48, 2.48, -1.09); force (1.70, -0.70, 0.41)
H10: at (1.08, 2.52, -0.13); force (0.58, 0.46, 0.50)
H11: at (1.05, 2.25, -1.95); force (0.93, 0.96, -0.72)
H12: at (0.81, -1.73, 0.07); force (1.47, -1.05, -0.19)
H13: at (-0.70, -2.63, 2.00); force (-0.19, -0.41, 0.18)